Geometry, computed (isolated molecules, Å, at the energy minimum)

15
C3H6N2O3S
H -0.3177 -0.0680 1.3001
H 2.0420 0.9968 -0.0970
H 1.0892 1.9411 -1.2830
H 0.2980 -2.8450 -1.0545
H -1.8267 -1.5455 -0.7462
S -0.2424 -3.1126 0.1399
O 0.5845 1.7306 1.8528
O 0.1806 3.3244 0.4377
O 0.1655 -0.3441 -1.7849
H -1.9587 -1.7385 1.0096
N -0.5330 -0.3886 0.3694
C 1.0504 1.3367 -0.3862
C 0.1716 0.1200 -0.6605
N 0.5651 2.2066 0.7214
C -1.2684 -1.6138 0.1813

Structure: O=C(C[N+](=O)[O-])NCS

16
C3H5N3O5
O -1.3895 -0.4413 2.1240
H 2.3991 -1.1513 -0.8582
N -0.4526 0.3813 -0.2182
C 0.3747 -0.6904 -0.3712
H -0.0545 1.2308 0.1504
O 3.0146 1.0186 -1.6390
C -1.8403 0.1547 -0.1166
C 1.8709 -0.4369 -0.2404
H -2.1651 -0.6245 -0.7966
O 1.8959 1.8707 0.0128
O -3.4284 -0.6043 1.3899
N 2.2990 0.9274 -0.6617
H -2.4107 1.0645 -0.2646
H 2.1477 -0.5371 0.8068
N -2.2454 -0.3470 1.2661
O -0.0155 -1.8152 -0.5834

Structure: O=C(C[N+](=O)[O-])NC[N+](=O)[O-]

24
C9H10N2O3
C 2.3299 -1.5574 -1.5902
O 4.3587 -0.6655 -2.2793
H -3.0075 -0.1379 3.5326
H 1.6857 0.6470 -0.4371
H -1.8045 -1.1066 -0.4682
H 2.2932 -2.2385 -0.7433
H -3.0218 -1.6923 1.6075
O 0.0917 -1.3366 -2.2749
H -0.9059 0.8434 -1.8523
N 0.9272 0.3861 -1.0471
H -0.5730 2.5869 1.3018
C -2.4821 -0.7579 1.5439
C -2.4750 0.1166 2.6275
H -1.7814 2.0052 3.3757
N 3.5324 -0.7019 -1.3879
C -1.8026 -0.4311 0.3772
C 1.0028 -0.8028 -1.6686
C -1.7873 1.3205 2.5395
C -1.1065 0.7757 0.2846
C -1.1057 1.6467 1.3706
H -0.1144 2.1750 -1.0008
H 2.4700 -2.0963 -2.5179
C -0.3352 1.1097 -0.9657
O 3.6114 -0.0879 -0.3276

Structure: O=C(C[N+](=O)[O-])NCc1ccccc1